# Computed conformers (gas phase, atoms numbered as in the SMILES, hydrogens last, from a machine-learned potential, ±0.004 eV)

## FC(F)(F)c1ccc(/C=C/OCBr)cc1

| conformer | shape | energy above the lowest (eV) |
| --- | --- | --- |
| 1 | F1-C2-C5-C6 92°; C7-C8-C9-C10 25°; C9-C10-O11-C12 6°; C10-O11-C12-Br13 -78° | 0.000 |
| 2 | F1-C2-C5-C6 76°; C7-C8-C9-C10 -15°; C9-C10-O11-C12 170°; C10-O11-C12-Br13 -73° | 0.029 |
| 3 | F1-C2-C5-C6 83°; C7-C8-C9-C10 7°; C9-C10-O11-C12 170°; C10-O11-C12-Br13 -73° | 0.030 |
| 4 | F1-C2-C5-C6 146°; C7-C8-C9-C10 -23°; C9-C10-O11-C12 -2°; C10-O11-C12-Br13 -177° | 0.140 |

## FC(F)(F)c1ccc(/C=C\OCC2CC2)cc1

| conformer | shape | energy above the lowest (eV) |
| --- | --- | --- |
| 1 | F1-C2-C5-C6 -10°; C7-C8-C9-C10 -179°; C9-C10-O11-C12 173°; C10-O11-C12-C13 174°; O11-C12-C13-C14 80° | 0.000 |
| 2 | F1-C2-C5-C6 6°; C7-C8-C9-C10 -5°; C9-C10-O11-C12 -178°; C10-O11-C12-C13 178°; O11-C12-C13-C14 151° | 0.002 |
| 3 | F1-C2-C5-C6 179°; C7-C8-C9-C10 180°; C9-C10-O11-C12 171°; C10-O11-C12-C13 171°; O11-C12-C13-C14 79° | 0.003 |
| 4 | F1-C2-C5-C6 -155°; C7-C8-C9-C10 4°; C9-C10-O11-C12 167°; C10-O11-C12-C13 -77°; O11-C12-C13-C14 91° | 0.008 |
| 5 | F1-C2-C5-C6 175°; C7-C8-C9-C10 -2°; C9-C10-O11-C12 -168°; C10-O11-C12-C13 78°; O11-C12-C13-C14 148° | 0.008 |

## FC(F)/C=C/OCBr

| conformer | shape | energy above the lowest (eV) |
| --- | --- | --- |
| 1 | F1-C2-C4-C5 123°; C4-C5-O6-C7 -4°; C5-O6-C7-Br8 77° | 0.000 |
| 2 | F1-C2-C4-C5 122°; C4-C5-O6-C7 -4°; C5-O6-C7-Br8 77° | 0.040 |
| 3 | F1-C2-C4-C5 123°; C4-C5-O6-C7 177°; C5-O6-C7-Br8 -72° | 0.042 |
| 4 | F1-C2-C4-C5 122°; C4-C5-O6-C7 169°; C5-O6-C7-Br8 -74° | 0.071 |
| 5 | F1-C2-C4-C5 121°; C4-C5-O6-C7 0°; C5-O6-C7-Br8 -179° | 0.117 |

## FC(F)/C=C\OCBr

| conformer | shape | energy above the lowest (eV) |
| --- | --- | --- |
| 1 | F1-C2-C4-C5 -116°; C4-C5-O6-C7 -169°; C5-O6-C7-Br8 73° | 0.000 |
| 2 | F1-C2-C4-C5 130°; C4-C5-O6-C7 -165°; C5-O6-C7-Br8 74° | 0.001 |
| 3 | F1-C2-C4-C5 74°; C4-C5-O6-C7 5°; C5-O6-C7-Br8 79° | 0.139 |